Conformers (computed, isolated molecules, atoms numbered as in the SMILES, hydrogens last, machine-learned potential, ±0.4 kJ/mol)

Cn1cnc(/N=N/C[P@](CCN)[C@H]2C[C@H](N)[C@@H]3NCCC[C@H]32)n1

{"conformer": "1", "shape": "N4-C5-N6-N7 -7°; N6-N7-C8-P9 103°; N7-C8-P9-C10 -63°; C8-P9-C10-C11 98°; P9-C10-C11-N12 -170°; C15 on C17 equatorial; C13 on C22 equatorial", "delta_e_kj_per_mol": 0.0}
{"conformer": "2", "shape": "N4-C5-N6-N7 11°; N6-N7-C8-P9 106°; N7-C8-P9-C10 50°; C8-P9-C10-C11 51°; P9-C10-C11-N12 45°", "delta_e_kj_per_mol": 0.5}
{"conformer": "3", "shape": "N4-C5-N6-N7 149°; N6-N7-C8-P9 -106°; N7-C8-P9-C10 -84°; C8-P9-C10-C11 60°; P9-C10-C11-N12 53°; C15 on C17 equatorial; C13 on C22 equatorial", "delta_e_kj_per_mol": 2.4}
{"conformer": "4", "shape": "N4-C5-N6-N7 -2°; N6-N7-C8-P9 -114°; N7-C8-P9-C10 173°; C8-P9-C10-C11 93°; P9-C10-C11-N12 -66°; C15 on C17 equatorial; C13 on C22 equatorial", "delta_e_kj_per_mol": 2.7}
{"conformer": "5", "shape": "N4-C5-N6-N7 0°; N6-N7-C8-P9 104°; N7-C8-P9-C10 56°; C8-P9-C10-C11 155°; P9-C10-C11-N12 178°", "delta_e_kj_per_mol": 6.4}

Cn1cnc(/N=N/C[P@](CCN)[C@H]2C[C@@H](N)[C@H]3NCCC[C@H]32)n1

{"conformer": "1", "shape": "N4-C5-N6-N7 13°; N6-N7-C8-P9 109°; N7-C8-P9-C10 52°; C8-P9-C10-C11 157°; P9-C10-C11-N12 -65°", "delta_e_kj_per_mol": 0.0}
{"conformer": "2", "shape": "N4-C5-N6-N7 150°; N6-N7-C8-P9 -107°; N7-C8-P9-C10 52°; C8-P9-C10-C11 67°; P9-C10-C11-N12 173°; C15 on C17 axial; C13 on C22 equatorial", "delta_e_kj_per_mol": 1.1}
{"conformer": "3", "shape": "N4-C5-N6-N7 -8°; N6-N7-C8-P9 -101°; N7-C8-P9-C10 62°; C8-P9-C10-C11 80°; P9-C10-C11-N12 64°; C15 on C17 axial; C13 on C22 equatorial", "delta_e_kj_per_mol": 3.4}
{"conformer": "4", "shape": "N4-C5-N6-N7 -178°; N6-N7-C8-P9 -101°; N7-C8-P9-C10 50°; C8-P9-C10-C11 70°; P9-C10-C11-N12 -176°; hydrogen bond N16-H···N18 2.29 Å", "delta_e_kj_per_mol": 4.0}
{"conformer": "5", "shape": "N4-C5-N6-N7 -175°; N6-N7-C8-P9 -105°; N7-C8-P9-C10 53°; C8-P9-C10-C11 158°; P9-C10-C11-N12 -65°; C15 on C17 axial; C13 on C22 equatorial", "delta_e_kj_per_mol": 6.4}

Cn1cnc(OC(=O)[C@H]2C[C@@H]3CNCC[C@H]3CS2)c1

{"conformer": "1", "shape": "N4-C5-O6-C7 179°; C5-O6-C7-O8 -3°; O6-C7-C9-C10 142°", "delta_e_kj_per_mol": 0.0}
{"conformer": "2", "shape": "N4-C5-O6-C7 -178°; C5-O6-C7-O8 3°; O6-C7-C9-C10 -56°", "delta_e_kj_per_mol": 1.1}
{"conformer": "3", "shape": "N4-C5-O6-C7 -179°; C5-O6-C7-O8 -3°; O6-C7-C9-C10 148°", "delta_e_kj_per_mol": 1.6}

Cn1cnc(OC[C@H]2C[C@H]3CCCC[C@H]23)n1

{"conformer": "1", "shape": "N4-C5-O6-C7 -179°; C5-O6-C7-C8 180°; O6-C7-C8-C9 -53°; C9 on C10 equatorial; C8 on C15 equatorial", "delta_e_kj_per_mol": 0.0}
{"conformer": "2", "shape": "N4-C5-O6-C7 177°; C5-O6-C7-C8 -91°; O6-C7-C8-C9 -56°; C9 on C10 equatorial; C8 on C15 equatorial", "delta_e_kj_per_mol": 0.6}
{"conformer": "3", "shape": "N4-C5-O6-C7 177°; C5-O6-C7-C8 -80°; O6-C7-C8-C9 -166°; C9 on C10 equatorial; C8 on C15 equatorial", "delta_e_kj_per_mol": 1.5}
{"conformer": "4", "shape": "N4-C5-O6-C7 -4°; C5-O6-C7-C8 -80°; O6-C7-C8-C9 -165°; C9 on C10 equatorial; C8 on C15 equatorial", "delta_e_kj_per_mol": 1.6}
{"conformer": "5", "shape": "N4-C5-O6-C7 1°; C5-O6-C7-C8 -176°; O6-C7-C8-C9 -52°; C9 on C10 equatorial; C8 on C15 equatorial", "delta_e_kj_per_mol": 1.6}

Cn1cnc(OC[C@H]2C[C@H]3CCCC[C@@H]23)n1

{"conformer": "1", "shape": "N4-C5-O6-C7 2°; C5-O6-C7-C8 175°; O6-C7-C8-C9 -171°", "delta_e_kj_per_mol": 0.0}
{"conformer": "2", "shape": "N4-C5-O6-C7 2°; C5-O6-C7-C8 179°; O6-C7-C8-C9 -174°", "delta_e_kj_per_mol": 1.8}
{"conformer": "3", "shape": "N4-C5-O6-C7 175°; C5-O6-C7-C8 -79°; O6-C7-C8-C9 -167°", "delta_e_kj_per_mol": 2.3}
{"conformer": "4", "shape": "N4-C5-O6-C7 -7°; C5-O6-C7-C8 -79°; O6-C7-C8-C9 -169°", "delta_e_kj_per_mol": 2.5}
{"conformer": "5", "shape": "N4-C5-O6-C7 -179°; C5-O6-C7-C8 -178°; O6-C7-C8-C9 71°", "delta_e_kj_per_mol": 3.2}

Cn1cnc(OC[C@H]2C[C@@H]3CCCC[C@H]32)n1

{"conformer": "1", "shape": "N4-C5-O6-C7 180°; C5-O6-C7-C8 -179°; O6-C7-C8-C9 -170°; C9 on C10 equatorial; C8 on C15 equatorial", "delta_e_kj_per_mol": 0.0}
{"conformer": "2", "shape": "N4-C5-O6-C7 -3°; C5-O6-C7-C8 176°; O6-C7-C8-C9 -171°; C9 on C10 equatorial; C8 on C15 equatorial", "delta_e_kj_per_mol": 1.4}
{"conformer": "3", "shape": "N4-C5-O6-C7 180°; C5-O6-C7-C8 179°; O6-C7-C8-C9 72°; C9 on C10 equatorial; C8 on C15 equatorial", "delta_e_kj_per_mol": 1.5}